Calculated interaction energies of C=CCB(O)O and acetamide, CC(N)=O, H···O (gas phase, molecules kept rigid in the shapes that they have in contact, zero with the same shapes far apart, from a machine-learned potential, ±0.1 kcal/mol):

{"distance_angstrom": 1.49, "energy_kcal_per_mol": -8.4}
{"distance_angstrom": 1.69, "energy_kcal_per_mol": -13.4}
{"distance_angstrom": 1.89, "energy_kcal_per_mol": -14.6}
{"distance_angstrom": 2.09, "energy_kcal_per_mol": -13.9}
{"distance_angstrom": 2.29, "energy_kcal_per_mol": -12.5}
{"distance_angstrom": 2.59, "energy_kcal_per_mol": -10.0}
{"distance_angstrom": 2.89, "energy_kcal_per_mol": -7.7}
{"distance_angstrom": 3.39, "energy_kcal_per_mol": -4.9}
{"distance_angstrom": 3.89, "energy_kcal_per_mol": -3.1}
{"distance_angstrom": 4.89, "energy_kcal_per_mol": -1.3}
{"distance_angstrom": 5.89, "energy_kcal_per_mol": -0.6}
{"distance_angstrom": 7.89, "energy_kcal_per_mol": -0.2}